Interaction energies (calculated, isolated molecules, molecules kept rigid in the shapes that they have in contact, zero with the same shapes far apart, ±0.004 eV)

c1ccoc1 and CCCC, C···C

distance (Å)  energy (eV)
3.20          -0.055
3.40          -0.109
3.60          -0.121
3.80          -0.113
4.00          -0.098
4.30          -0.075
4.60          -0.055
5.10          -0.032
5.60          -0.019
6.60          -0.008
7.60          -0.004
9.60          -0.001

N and CCl, N···Cl

distance (Å)  energy (eV)
3.15          -0.071
3.35          -0.129
3.55          -0.142
3.75          -0.135
3.95          -0.119
4.25          -0.093
4.55          -0.070
5.05          -0.044
5.55          -0.028
6.55          -0.013
7.55          -0.007
9.55          -0.003

C/C=C/C(=O)O and N#Cc1ccccc1, H···N

distance (Å)  energy (eV)
1.53          -0.162
1.73          -0.359
1.93          -0.403
2.13          -0.379
2.33          -0.333
2.63          -0.257
2.93          -0.194
3.43          -0.122
3.93          -0.079
4.93          -0.037
5.93          -0.019
7.93          -0.008